# Electron affinities of radicals (calculated, isolated molecules, 298.15 K, ±1.9 kJ/mol)

radical: anion | electron affinity (kJ/mol)
C=CC1=N[N]C=C1: C=Cc1cc[n-]n1 | 274
O=C(Br)[C]1CO1: O=C(Br)[C-]1CO1 | 233
OC(C[S])C(O)C1CC1: OC(C[S-])C(O)C1CC1 | 257
[O]C(C(O)CS)C1CC1: [O-]C(C(O)CS)C1CC1 | 274